Electron affinities of radicals, computed (gas phase, 298.15 K, ±0.5 kcal/mol):

{"radical": "N#C[C]1CCN(Br)C1", "anion": "N#C[C-]1CCN(Br)C1", "electron_affinity_kcal_per_mol": 37.3}
{"radical": "CN(C)COC([O])=O", "anion": "CN(C)COC(=O)[O-]", "electron_affinity_kcal_per_mol": 83.7}
{"radical": "C=C(OC)C1([N]C)CC1", "anion": "C=C(OC)C1([N-]C)CC1", "electron_affinity_kcal_per_mol": 22.4}
{"radical": "C[N]C1Cc2snnc21", "anion": "C[N-]C1Cc2snnc21", "electron_affinity_kcal_per_mol": 34.3}
{"radical": "N#C[CH]CC(=O)CO", "anion": "N#C[CH-]CC(=O)CO", "electron_affinity_kcal_per_mol": 48.2}
{"radical": "N#CC[CH]C(=O)CO", "anion": "N#CC[CH-]C(=O)CO", "electron_affinity_kcal_per_mol": 63.1}
{"radical": "N#CCCC(=O)[CH]O", "anion": "N#CCCC(=O)[CH-]O", "electron_affinity_kcal_per_mol": 45.6}
{"radical": "N#CCCC(=O)C[O]", "anion": "N#CCCC(=O)C[O-]", "electron_affinity_kcal_per_mol": 65.2}